## Reaction enthalpies from bond strengths (calculated, gas phase, 298.15 K, bond dissociation enthalpies in kJ/mol, machine-learned potential, ±1.9 kJ/mol)

C#CCC1COO1 + hydrogen chloride (Cl) → C#CCC1(Cl)COO1 + hydrogen ([H][H]); broken C-H in C#CCC1COO1 402.4, Cl-H in hydrogen chloride (Cl) 431.1; formed C-Cl in C#CCC1(Cl)COO1 345.9, H-H in hydrogen ([H][H]) 435.4; ΔH 833.5 - 781.3 = 52.2 kJ/mol